Reaction thermochemistry, calculated (isolated molecules, 298.15 K, ±0.6 kcal/mol)

{"reaction": "COC(=O)NCN(C)C + ClCl ⇌ COC(=O)NC(Cl)N(C)C + Cl", "type": "chlorination of a saturated carbon", "delta_h_kcal_per_mol": -33.6}
{"reaction": "COC(=O)NCO ⇌ COC(=O)NC=O + [H][H]", "type": "loss of hydrogen from the alcohol", "delta_h_kcal_per_mol": 9.4}
{"reaction": "COCNC(=O)OC + ClCl ⇌ COCNC(=O)OCCl + Cl", "type": "chlorination of a saturated carbon", "delta_h_kcal_per_mol": -29.1}
{"reaction": "COCNC(=O)OCF + ClCl ⇌ COCNC(=O)OC(F)Cl + Cl", "type": "chlorination of a saturated carbon", "delta_h_kcal_per_mol": -28.7}
{"reaction": "COCNC(=O)OCN + O ⇌ COCN + NCOC(=O)O", "type": "hydrolysis of the C(=O)-N bond", "delta_h_kcal_per_mol": 6.7}
{"reaction": "COCNC(=O)OCO ⇌ COCNC(=O)OC=O + [H][H]", "type": "loss of hydrogen from the alcohol", "delta_h_kcal_per_mol": 14.0}
{"reaction": "COCNC(=O)OCS + O ⇌ COCN + O=C(O)OCS", "type": "hydrolysis of the C(=O)-N bond", "delta_h_kcal_per_mol": 7.8}
{"reaction": "COCOC(=O)NCS + ClCl ⇌ COCOC(=O)NC(S)Cl + Cl", "type": "chlorination of a saturated carbon", "delta_h_kcal_per_mol": -25.7}
{"reaction": "CSCNC(=O)OCN + ClCl ⇌ CSC(Cl)NC(=O)OCN + Cl", "type": "chlorination of a saturated carbon", "delta_h_kcal_per_mol": -28.2}
{"reaction": "CSCNC(=O)OCS + ClCl ⇌ O=C(NCSCCl)OCS + Cl", "type": "chlorination of a saturated carbon", "delta_h_kcal_per_mol": -26.3}
{"reaction": "CSCOC(=O)NCF + ClCl ⇌ CSCOC(=O)NC(F)Cl + Cl", "type": "chlorination of a saturated carbon", "delta_h_kcal_per_mol": -28.5}
{"reaction": "CSCOC(=O)NCO ⇌ CSCOC(=O)NC=O + [H][H]", "type": "loss of hydrogen from the alcohol", "delta_h_kcal_per_mol": 10.5}